Conformers (computed, isolated molecules, atoms numbered as in the SMILES, hydrogens last, ±0.4 kJ/mol):

Nc1ccc(CO[SiH2]C(=O)O)cc1:

conformer: shape | ΔE (kJ/mol)
1: H14-N1-C2-C3 158°; C4-C5-C6-O7 -76°; C5-C6-O7-Si8 -42°; C6-O7-Si8-C9 -58°; O7-Si8-C9-O10 -177° | 0.0
2: H14-N1-C2-C3 157°; C4-C5-C6-O7 102°; C5-C6-O7-Si8 -42°; C6-O7-Si8-C9 -58°; O7-Si8-C9-O10 -178° | 0.5
3: H14-N1-C2-C3 -26°; C4-C5-C6-O7 73°; C5-C6-O7-Si8 70°; C6-O7-Si8-C9 -84°; O7-Si8-C9-O10 -174° | 4.3
4: H14-N1-C2-C3 -27°; C4-C5-C6-O7 67°; C5-C6-O7-Si8 99°; C6-O7-Si8-C9 -53°; O7-Si8-C9-O10 83° | 7.2

Nc1ccc(CO[SiH2]c2ccc(Cl)cc2)cc1:

1: H18-N1-C2-C3 -153°; C4-C5-C6-O7 110°; C5-C6-O7-Si8 -49°; C6-O7-Si8-C9 74°; O7-Si8-C9-C10 64° | 0.0
2: H18-N1-C2-C3 -152°; C4-C5-C6-O7 72°; C5-C6-O7-Si8 73°; C6-O7-Si8-C9 -63°; O7-Si8-C9-C10 125° | 1.2
3: H18-N1-C2-C3 24°; C4-C5-C6-O7 109°; C5-C6-O7-Si8 -77°; C6-O7-Si8-C9 58°; O7-Si8-C9-C10 -121° | 2.7
4: H18-N1-C2-C3 26°; C4-C5-C6-O7 110°; C5-C6-O7-Si8 -49°; C6-O7-Si8-C9 -47°; O7-Si8-C9-C10 125° | 6.1

Nc1ccc([SiH2]OCC(F)(F)F)cc1:

1: H15-N1-C2-C3 158°; C4-C5-Si6-O7 100°; C5-Si6-O7-C8 -33°; Si6-O7-C8-C9 -83°; O7-C8-C9-F10 -179° | 0.0
2: H15-N1-C2-C3 -158°; C4-C5-Si6-O7 75°; C5-Si6-O7-C8 31°; Si6-O7-C8-C9 84°; O7-C8-C9-F10 179° | 0.2
3: H15-N1-C2-C3 158°; C4-C5-Si6-O7 120°; C5-Si6-O7-C8 -50°; Si6-O7-C8-C9 163°; O7-C8-C9-F10 -61° | 1.6
4: H15-N1-C2-C3 158°; C4-C5-Si6-O7 50°; C5-Si6-O7-C8 -138°; Si6-O7-C8-C9 112°; O7-C8-C9-F10 -60° | 4.4
5: H15-N1-C2-C3 -157°; C4-C5-Si6-O7 141°; C5-Si6-O7-C8 150°; Si6-O7-C8-C9 89°; O7-C8-C9-F10 180° | 4.7